# Conformers (calculated, isolated molecules, atoms numbered as in the SMILES, hydrogens last, from a machine-learned potential, ±0.1 kcal/mol)

## CO[C@@H]1CCN[C@@](C=O)(CO)C1

| conformer | shape | relative energy (kcal/mol) |
| --- | --- | --- |
| 1 | C1-O2-C3-C4 -65°; N6-C7-C8-O9 20°; N6-C7-C10-O11 57°; C7-C10-O11-H25 -43°; O2 on C3 axial; C8 on C7 axial; C10 on C7 equatorial; hydrogen bond O11-H···N6 2.22 Å | 0.00 |
| 2 | C1-O2-C3-C4 -165°; N6-C7-C8-O9 171°; N6-C7-C10-O11 174°; C7-C10-O11-H25 49°; O2 on C3 axial; C8 on C7 axial; C10 on C7 equatorial; hydrogen bond O11-H···O9 2.02 Å | 1.83 |
| 3 | C1-O2-C3-C4 -64°; N6-C7-C8-O9 13°; N6-C7-C10-O11 -54°; C7-C10-O11-H25 75°; O2 on C3 axial; C8 on C7 axial; C10 on C7 equatorial | 2.41 |
| 4 | C1-O2-C3-C4 -161°; N6-C7-C8-O9 25°; N6-C7-C10-O11 -178°; C7-C10-O11-H25 174°; O2 on C3 axial; C8 on C7 axial; C10 on C7 equatorial | 3.21 |

## CO[C@@H]1CCN[C@](C=O)(CO)C1

| conformer | shape | relative energy (kcal/mol) |
| --- | --- | --- |
| 1 | C1-O2-C3-C4 -170°; N6-C7-C8-O9 -15°; N6-C7-C10-O11 -57°; C7-C10-O11-H25 42°; O2 on C3 equatorial; C8 on C7 axial; C10 on C7 equatorial; hydrogen bond O11-H···N6 2.23 Å | 0.00 |
| 2 | C1-O2-C3-C4 -77°; N6-C7-C8-O9 150°; N6-C7-C10-O11 57°; C7-C10-O11-H25 -44°; O2 on C3 equatorial; C8 on C7 axial; C10 on C7 equatorial; hydrogen bond O11-H···N6 2.29 Å | 1.26 |
| 3 | C1-O2-C3-C4 -164°; N6-C7-C8-O9 149°; N6-C7-C10-O11 62°; C7-C10-O11-H25 -173°; O2 on C3 equatorial; C8 on C7 axial; C10 on C7 equatorial | 1.66 |
| 4 | C1-O2-C3-C4 55°; N6-C7-C8-O9 -16°; N6-C7-C10-O11 -58°; C7-C10-O11-H25 43°; O2 on C3 equatorial; C8 on C7 axial; C10 on C7 equatorial; hydrogen bond O11-H···N6 2.23 Å | 1.86 |

## CC(C)(C)CC#CCc1ccccc1

| conformer | shape | relative energy (kcal/mol) |
| --- | --- | --- |
| 1 | C1-C2-C5-C6 -61°; C7-C8-C9-C10 10° | 0.00 |
| 2 | C1-C2-C5-C6 -60°; C7-C8-C9-C10 88° | 0.33 |
| 3 | C1-C2-C5-C6 179°; C7-C8-C9-C10 82° | 0.47 |
| 4 | C1-C2-C5-C6 60°; C7-C8-C9-C10 115° | 0.75 |
| 5 | C1-C2-C5-C6 61°; C7-C8-C9-C10 -69° | 0.88 |

## COC(=O)[C@@H]1CCC[C@@H](S(=O)(=O)Nc2ncc3oncc3n2)C1

| conformer | shape | relative energy (kcal/mol) |
| --- | --- | --- |
| 1 | C1-O2-C3-O4 0°; O2-C3-C5-C6 -55°; C8-C9-S10-O11 -58°; C9-S10-N13-C14 79°; S10-N13-C14-N15 -29°; C3 on C5 axial; S10 on C9 equatorial | 0.00 |
| 2 | C1-O2-C3-O4 0°; O2-C3-C5-C6 174°; C8-C9-S10-O11 48°; C9-S10-N13-C14 -82°; S10-N13-C14-N15 -150°; C3 on C5 axial; S10 on C9 equatorial | 0.64 |
| 3 | C1-O2-C3-O4 -1°; O2-C3-C5-C6 -75°; C8-C9-S10-O11 -177°; C9-S10-N13-C14 -84°; S10-N13-C14-N15 37°; C3 on C5 equatorial; S10 on C9 axial | 1.62 |
| 4 | C1-O2-C3-O4 0°; O2-C3-C5-C6 -166°; C8-C9-S10-O11 -56°; C9-S10-N13-C14 85°; S10-N13-C14-N15 -37°; C3 on C5 equatorial; S10 on C9 axial | 1.79 |
| 5 | C1-O2-C3-O4 0°; O2-C3-C5-C6 -70°; C8-C9-S10-O11 53°; C9-S10-N13-C14 104°; S10-N13-C14-N15 144°; C3 on C5 axial; S10 on C9 equatorial | 2.36 |

## COC(=O)[C@@H]1CCC[C@H](S(=O)(=O)Nc2ncc3oncc3n2)C1

| conformer | shape | relative energy (kcal/mol) |
| --- | --- | --- |
| 1 | C1-O2-C3-O4 2°; O2-C3-C5-C6 -163°; C8-C9-S10-O11 177°; C9-S10-N13-C14 85°; S10-N13-C14-N15 -38°; C3 on C5 equatorial; S10 on C9 equatorial | 0.00 |
| 2 | C1-O2-C3-O4 0°; O2-C3-C5-C6 73°; C8-C9-S10-O11 178°; C9-S10-N13-C14 83°; S10-N13-C14-N15 146°; C3 on C5 equatorial; S10 on C9 equatorial | 0.34 |
| 3 | C1-O2-C3-O4 0°; O2-C3-C5-C6 127°; C8-C9-S10-O11 -73°; C9-S10-N13-C14 -84°; S10-N13-C14-N15 38°; C3 on C5 equatorial; S10 on C9 equatorial | 0.64 |
| 4 | C1-O2-C3-O4 -1°; O2-C3-C5-C6 -86°; C8-C9-S10-O11 50°; C9-S10-N13-C14 104°; S10-N13-C14-N15 -43°; C3 on C5 equatorial; S10 on C9 equatorial | 1.53 |

## CC(=O)C/C=C/N(C)CCO

| conformer | shape | relative energy (kcal/mol) |
| --- | --- | --- |
| 1 | C1-C2-C4-C5 -82°; C2-C4-C5-C6 109°; C5-C6-N7-C8 -4°; C6-N7-C9-C10 78°; N7-C9-C10-O11 -64° | 0.00 |
| 2 | C1-C2-C4-C5 69°; C2-C4-C5-C6 107°; C5-C6-N7-C8 10°; C6-N7-C9-C10 144°; N7-C9-C10-O11 -57° | 0.54 |
| 3 | C1-C2-C4-C5 85°; C2-C4-C5-C6 -110°; C5-C6-N7-C8 10°; C6-N7-C9-C10 73°; N7-C9-C10-O11 55° | 0.64 |
| 4 | C1-C2-C4-C5 -166°; C2-C4-C5-C6 132°; C5-C6-N7-C8 10°; C6-N7-C9-C10 73°; N7-C9-C10-O11 54° | 0.83 |
| 5 | C1-C2-C4-C5 -63°; C2-C4-C5-C6 -96°; C5-C6-N7-C8 5°; C6-N7-C9-C10 -72°; N7-C9-C10-O11 -67° | 1.90 |